# Conformers, calculated (gas phase, atoms numbered as in the SMILES, hydrogens last, ±0.4 kJ/mol)

## C#C[C@@]1(CCO)CCCC[C@H]1SCC1CCCCC1

conformer: shape, energy above the lowest (kJ/mol)
1: C2-C3-C4-C5 47°; C3-C4-C5-O6 -84°; C4-C5-O6-H25 60°; C10-C11-S12-C13 -75°; C11-S12-C13-C14 -168°; C2 on C3 axial; C4 on C3 equatorial; S12 on C11 equatorial; C13 on C14 equatorial, 0.00
2: C2-C3-C4-C5 -31°; C3-C4-C5-O6 81°; C4-C5-O6-H25 -68°; C10-C11-S12-C13 -133°; C11-S12-C13-C14 70°; C2 on C3 axial; C4 on C3 equatorial; S12 on C11 equatorial; C13 on C14 equatorial, 2.40
3: C2-C3-C4-C5 -171°; C3-C4-C5-O6 -175°; C4-C5-O6-H25 -61°; C10-C11-S12-C13 -72°; C11-S12-C13-C14 -165°; C2 on C3 axial; C4 on C3 equatorial; S12 on C11 equatorial; C13 on C14 equatorial, 2.41
4: C2-C3-C4-C5 -165°; C3-C4-C5-O6 -62°; C4-C5-O6-H25 -64°; C10-C11-S12-C13 -66°; C11-S12-C13-C14 106°; C2 on C3 axial; C4 on C3 equatorial; S12 on C11 equatorial; C13 on C14 equatorial, 3.72
5: C2-C3-C4-C5 -38°; C3-C4-C5-O6 -178°; C4-C5-O6-H25 -178°; C10-C11-S12-C13 -139°; C11-S12-C13-C14 94°; C2 on C3 axial; C4 on C3 equatorial; S12 on C11 equatorial; C13 on C14 equatorial, 7.72

## O=CCNS(=O)(=O)Cc1ccccc1

1: O1-C2-C3-N4 -3°; C2-C3-N4-S5 145°; C3-N4-S5-O6 -17°; N4-S5-C8-C9 -51°; S5-C8-C9-C10 102°, 0.00
2: O1-C2-C3-N4 1°; C2-C3-N4-S5 141°; C3-N4-S5-O6 33°; N4-S5-C8-C9 54°; S5-C8-C9-C10 77°, 0.38
3: O1-C2-C3-N4 1°; C2-C3-N4-S5 80°; C3-N4-S5-O6 137°; N4-S5-C8-C9 -57°; S5-C8-C9-C10 100°, 6.97
4: O1-C2-C3-N4 -6°; C2-C3-N4-S5 156°; C3-N4-S5-O6 174°; N4-S5-C8-C9 -52°; S5-C8-C9-C10 106°, 7.28
5: O1-C2-C3-N4 148°; C2-C3-N4-S5 81°; C3-N4-S5-O6 -149°; N4-S5-C8-C9 -56°; S5-C8-C9-C10 98°, 9.82

## O=C(C[C@@H]1CCCC[C@@H]2CSCC[C@@H]21)c1ccccc1

1: O1-C2-C3-C4 9°; C2-C3-C4-C5 -161°; O1-C2-C15-C16 -6°; C8 on C9 axial; C4 on C14 equatorial, 0.00
2: O1-C2-C3-C4 -10°; C2-C3-C4-C5 -74°; O1-C2-C15-C16 7°; C8 on C9 axial; C4 on C14 equatorial, 0.25
3: O1-C2-C3-C4 100°; C2-C3-C4-C5 -73°; O1-C2-C15-C16 0°; C8 on C9 axial; C4 on C14 equatorial, 0.97
4: O1-C2-C3-C4 22°; C2-C3-C4-C5 -174°; O1-C2-C15-C16 -9°; C8 on C9 axial; C4 on C14 equatorial, 1.38
5: O1-C2-C3-C4 32°; C2-C3-C4-C5 -175°; O1-C2-C15-C16 -10°; C8 on C9 axial; C4 on C14 equatorial, 1.83

## O=C(C[C@@H]1CCCC[C@@H]2CSCC[C@H]21)c1ccccc1

1: O1-C2-C3-C4 5°; C2-C3-C4-C5 -160°; O1-C2-C15-C16 176°; C8 on C9 equatorial; C4 on C14 equatorial, 0.00
2: O1-C2-C3-C4 7°; C2-C3-C4-C5 -160°; O1-C2-C15-C16 177°; C8 on C9 equatorial; C4 on C14 equatorial, 0.04
3: O1-C2-C3-C4 -102°; C2-C3-C4-C5 -165°; O1-C2-C15-C16 -176°; C8 on C9 equatorial; C4 on C14 equatorial, 1.28
4: O1-C2-C3-C4 109°; C2-C3-C4-C5 -52°; O1-C2-C15-C16 -13°; C8 on C9 equatorial; C4 on C14 equatorial, 4.01
5: O1-C2-C3-C4 60°; C2-C3-C4-C5 -164°; O1-C2-C15-C16 4°; C8 on C9 equatorial; C4 on C14 equatorial, 4.97

## O=C(C[C@@H]1CCCC[C@H]2CSCC[C@@H]21)c1ccccc1

1: O1-C2-C3-C4 -12°; C2-C3-C4-C5 -65°; O1-C2-C15-C16 -172°; C8 on C9 equatorial; C4 on C14 equatorial, 0.00
2: O1-C2-C3-C4 -8°; C2-C3-C4-C5 -75°; O1-C2-C15-C16 7°; C8 on C9 equatorial; C4 on C14 equatorial, 1.88
3: O1-C2-C3-C4 22°; C2-C3-C4-C5 -176°; O1-C2-C15-C16 171°; C8 on C9 equatorial; C4 on C14 equatorial, 2.72
4: O1-C2-C3-C4 42°; C2-C3-C4-C5 -177°; O1-C2-C15-C16 165°; C8 on C9 equatorial; C4 on C14 equatorial, 3.88

## O=C(C[C@@H]1CCCC[C@H]2CSCC[C@H]21)c1ccccc1

1: O1-C2-C3-C4 -6°; C2-C3-C4-C5 -73°; O1-C2-C15-C16 0°; C8 on C9 axial; C4 on C14 equatorial, 0.00
2: O1-C2-C3-C4 106°; C2-C3-C4-C5 -64°; O1-C2-C15-C16 171°; C8 on C9 axial; C4 on C14 equatorial, 1.26
3: O1-C2-C3-C4 4°; C2-C3-C4-C5 61°; O1-C2-C15-C16 -2°; C8 on C9 axial; C4 on C14 equatorial, 3.28
4: O1-C2-C3-C4 79°; C2-C3-C4-C5 -170°; O1-C2-C15-C16 168°; C8 on C9 axial; C4 on C14 equatorial, 6.29